Geometry of C/N=C(\CC=O)C(F)(F)F, C5H6F3NO (calculated, isolated molecules, Å, at the energy minimum):

Rotational constants (GHz): 1.959, 0.950, 0.757

16
C/N=C(\CC=O)C(F)(F)F C5H6F3NO
N 1.3254 -0.0147 0.5215
H -1.5647 -1.4059 -1.2663
H 1.5234 -0.0048 2.5741
F 0.5297 2.2064 -1.7470
H 1.3373 -1.5881 1.8497
C -1.6443 -0.9946 -0.2469
H -1.3276 0.7430 0.9434
C -1.0783 0.3963 -0.0560
H -1.5364 1.0615 -0.7880
C 0.9747 -0.5622 1.8178
C 0.4235 0.3881 -0.2661
H -0.0889 -0.5597 2.0540
C 0.8706 0.9158 -1.6157
F 2.1651 0.8086 -1.8294
O -2.1382 -1.6353 0.6462
F 0.2287 0.2455 -2.5913